Calculated conformers of C[Si](C)(C)/C=C/C=C/C=C\c1ccco1 (isolated molecules, atoms numbered as in the SMILES, hydrogens last, machine-learned potential, ±0.1 kcal/mol)

conformer  shape                                                                         ΔE (kcal/mol)
1          C1-Si2-C5-C6 2°; C5-C6-C7-C8 -179°; C7-C8-C9-C10 -180°; C9-C10-C11-C12 -179°  0.00
2          C1-Si2-C5-C6 -1°; C5-C6-C7-C8 -180°; C7-C8-C9-C10 -174°; C9-C10-C11-C12 22°   1.10
3          C1-Si2-C5-C6 2°; C5-C6-C7-C8 21°; C7-C8-C9-C10 -180°; C9-C10-C11-C12 179°     3.08